Acidities of O=C(NCO)c1cccc(Cl)c1, computed (gas phase, 298.15 K, machine-learned potential, ±0.02 eV):

ion formed,atom,deprotonation enthalpy (eV)
O=C([N-]CO)c1cccc(Cl)c1,N,14.841
O=C(NC[O-])c1cccc(Cl)c1,O,15.439